**Bond strengths of CSCC=CCOC(C)=O, computed (gas phase, 298.15 K, from a machine-learned potential, ±0.5 kcal/mol)**

bond: radicals formed, bond dissociation enthalpy (kcal/mol)
C-H: CSCC=[C]COC(C)=O + [H], 110.1
C-H: CSC[C]=CCOC(C)=O + [H], 109.6
C-C: [CH]=CCSC + [CH2]OC(C)=O, 100.6
C-O: CSCC=CC[O] + C[C]=O, 100.2
C-H: [CH2]C(=O)OCC=CCSC + [H], 98.7
C-C: [CH2]SC + [CH]=CCOC(C)=O, 95.0
C-H: [CH2]SCC=CCOC(C)=O + [H], 94.4
C-C: CSCC=CCO[C]=O + [CH3], 94.1
C-H: CSCC=C[CH]OC(C)=O + [H], 84.9
C-H: CS[CH]C=CCOC(C)=O + [H], 82.9
C-S: [CH3] + CC(=O)OCC=CC[S], 75.1
C-O: [CH2]C=CCSC + CC([O])=O, 73.6
C-S: C[S] + [CH2]C=CCOC(C)=O, 59.6